Vibrations, calculated (isolated molecules, harmonic)

**N[C@H](COc1ccccc1)N=O, C8H10N2O2**

Frequencies (harmonic, cm-1): 40, 46, 73, 135, 161, 220, 242, 288, 325, 393, 420, 427, 514, 533, 622, 660, 701, 704, 763, 766, 831, 854, 883, 900, 941, 978, 998, 1014, 1038, 1049, 1072, 1104, 1167, 1174, 1195, 1234, 1279, 1282, 1316, 1332, 1359, 1406, 1432, 1492, 1506, 1536, 1614, 1639, 1652, 1670, 3032, 3050, 3089, 3185, 3192, 3204, 3212, 3220, 3516, 3599
Zero-point energy: 110.5 kcal/mol
Entropy at 298.15 K (vibrations below 60 cm^-1 counted as 60): 437.8 J/(mol K)
Rotational constants (GHz): 2.509, 0.444, 0.417

**NC[C@H](CCCO)N=O, C5H12N2O2**

Frequencies (harmonic, cm-1): 63, 86, 131, 151, 209, 233, 268, 308, 341, 352, 397, 476, 537, 702, 741, 770, 809, 891, 899, 916, 957, 1010, 1068, 1078, 1100, 1131, 1159, 1195, 1208, 1241, 1271, 1300, 1337, 1366, 1383, 1393, 1410, 1441, 1472, 1487, 1500, 1508, 1517, 1590, 1661, 2991, 3023, 3033, 3034, 3048, 3080, 3089, 3096, 3097, 3508, 3589, 3591
Zero-point energy: 114.7 kcal/mol
Entropy at 298.15 K (vibrations below 60 cm^-1 counted as 60): 407.3 J/(mol K)
Rotational constants (GHz): 2.745, 1.053, 0.851